## Reaction enthalpies from bond strengths, computed (gas phase, 298.15 K, bond dissociation enthalpies in kcal/mol, ±0.5 kcal/mol)

NCCC=CCCN + chloromethane (CCl) -> methane (C) + NCCC=CC(Cl)CN: ΔH -7.4 kcal/mol
  broken: H-C in NCCC=CCCN 87.3, C-Cl in chloromethane (CCl) 83.6
  formed: H-C in methane (C) 104.7, C-Cl in NCCC=CC(Cl)CN 73.6